Computed reaction energies (gas phase, 298.15 K, ±3 kJ/mol)

reaction                                                                           reaction enthalpy (kJ/mol)  Gibbs energy of reaction (kJ/mol)
COC(=S)CC(F)(F)F + chlorine, ClCl -> COC(=S)C(Cl)C(F)(F)F + hydrogen chloride, Cl  -91.9                       -89.3
COC(=S)CC(F)(F)F + chlorine, ClCl -> FC(F)(F)CC(=S)OCCl + hydrogen chloride, Cl    -112.2                      -109.7
COC(=S)CC(F)F + methane, C -> CCC(=S)OC + FCF                                      31.7                        23.5
COC(=S)CC(F)F + chlorine, ClCl -> FC(F)CC(=S)OCCl + hydrogen chloride, Cl          -111.8                      -109.3